Conformers (computed, gas phase, atoms numbered as in the SMILES, hydrogens last, ±0.004 eV)

CC(=O)Nc1nccc(SCc2ccnnc2)n1:

conformer: shape | relative energy (eV)
1: C1-C2-N4-C5 -179°; C2-N4-C5-N6 175°; C8-C9-S10-C11 173°; C9-S10-C11-C12 -79°; S10-C11-C12-C13 116° | 0.000
2: C1-C2-N4-C5 -176°; C2-N4-C5-N6 163°; C8-C9-S10-C11 172°; C9-S10-C11-C12 -73°; S10-C11-C12-C13 -57° | 0.017
3: C1-C2-N4-C5 1°; C2-N4-C5-N6 -175°; C8-C9-S10-C11 -180°; C9-S10-C11-C12 -78°; S10-C11-C12-C13 8° | 0.035
4: C1-C2-N4-C5 0°; C2-N4-C5-N6 2°; C8-C9-S10-C11 -170°; C9-S10-C11-C12 73°; S10-C11-C12-C13 -120° | 0.036
5: C1-C2-N4-C5 1°; C2-N4-C5-N6 0°; C8-C9-S10-C11 -178°; C9-S10-C11-C12 179°; S10-C11-C12-C13 95° | 0.078

CC(=O)Nc1ncccc1[C@H](C)CC#N:

1: C1-C2-N4-C5 -166°; C2-N4-C5-N6 121°; C9-C10-C11-C12 57°; C10-C11-C13-C14 -176° | 0.000
2: C1-C2-N4-C5 164°; C2-N4-C5-N6 -121°; C9-C10-C11-C12 60°; C10-C11-C13-C14 -60° | 0.026
3: C1-C2-N4-C5 162°; C2-N4-C5-N6 -117°; C9-C10-C11-C12 25°; C10-C11-C13-C14 64° | 0.049
4: C1-C2-N4-C5 -16°; C2-N4-C5-N6 -34°; C9-C10-C11-C12 44°; C10-C11-C13-C14 -61° | 0.163
5: C1-C2-N4-C5 -15°; C2-N4-C5-N6 -107°; C9-C10-C11-C12 46°; C10-C11-C13-C14 67° | 0.202

CC(=O)Nc1ncccc1S(=O)(=O)c1ccco1:

1: C1-C2-N4-C5 2°; C2-N4-C5-N6 -27°; C9-C10-S11-O12 -139°; C10-S11-C14-C15 103°; hydrogen bond N4-H···O12 2.03 Å | 0.000
2: C1-C2-N4-C5 -3°; C2-N4-C5-N6 -20°; C9-C10-S11-O12 -142°; C10-S11-C14-C15 -107°; hydrogen bond N4-H···O12 2.02 Å | 0.045
3: C1-C2-N4-C5 -2°; C2-N4-C5-N6 -22°; C9-C10-S11-O12 -141°; C10-S11-C14-C15 -104°; hydrogen bond N4-H···O12 2.04 Å | 0.046